# Calculated reaction enthalpies from bond strengths (isolated molecules, 298.15 K, bond dissociation enthalpies in kJ/mol, ±2 kJ/mol)

ClCCCCCCl + CCl → CCCCCCl + ClCCl; broken C-C in ClCCCCCCl 369, C-Cl in CCl 350; formed C-C in CCCCCCl 374, C-Cl in ClCCl 330; ΔH 719 - 704 = 15 kJ/mol

C#Cc1nccc(CCO)n1 + O → OCCO + C#Cc1ncccn1; broken C-C in C#Cc1nccc(CCO)n1 429, O-H in O 496; formed C-O in OCCO 400, C-H in C#Cc1ncccn1 447; ΔH 925 - 847 = 78 kJ/mol

Cc1ncccc1N + ClCl → NCl + Cc1ncccc1Cl; broken N-C in Cc1ncccc1N 436, Cl-Cl in ClCl 242; formed N-Cl in NCl 256, C-Cl in Cc1ncccc1Cl 405; ΔH 678 - 661 = 17 kJ/mol